Conformers, computed (gas phase, atoms numbered as in the SMILES, hydrogens last, ±0.004 eV)

C=C(C)[C@](O)(CC#CC)OC

| conformer | shape | ΔE (eV) |
| --- | --- | --- |
| 1 | C1-C2-C4-O5 6°; C2-C4-O5-H17 -167°; C2-C4-C6-C7 170°; C2-C4-O10-C11 -63° | 0.000 |
| 2 | C1-C2-C4-O5 1°; C2-C4-O5-H17 -175°; C2-C4-C6-C7 57°; C2-C4-O10-C11 -57° | 0.063 |
| 3 | C1-C2-C4-O5 28°; C2-C4-O5-H17 49°; C2-C4-C6-C7 -66°; C2-C4-O10-C11 174° | 0.075 |
| 4 | C1-C2-C4-O5 15°; C2-C4-O5-H17 50°; C2-C4-C6-C7 53°; C2-C4-O10-C11 178° | 0.126 |
| 5 | C1-C2-C4-O5 128°; C2-C4-O5-H17 178°; C2-C4-C6-C7 178°; C2-C4-O10-C11 70° | 0.128 |

C=C(C)[C@](O)(C[C@H]1CO1)OC

| conformer | shape | ΔE (eV) |
| --- | --- | --- |
| 1 | C1-C2-C4-O5 12°; C2-C4-O5-H17 -159°; C2-C4-C6-C7 -173°; C4-C6-C7-C8 -131°; C2-C4-O10-C11 -65°; hydrogen bond O5-H···O9 1.94 Å | 0.000 |
| 2 | C1-C2-C4-O5 -149°; C2-C4-O5-H17 -158°; C2-C4-C6-C7 -177°; C4-C6-C7-C8 -132°; C2-C4-O10-C11 -71°; hydrogen bond O5-H···O9 1.96 Å | 0.037 |
| 3 | C1-C2-C4-O5 11°; C2-C4-O5-H17 52°; C2-C4-C6-C7 51°; C4-C6-C7-C8 -158°; C2-C4-O10-C11 176° | 0.136 |
| 4 | C1-C2-C4-O5 -119°; C2-C4-O5-H17 57°; C2-C4-C6-C7 -63°; C4-C6-C7-C8 -160°; C2-C4-O10-C11 179° | 0.149 |
| 5 | C1-C2-C4-O5 -147°; C2-C4-O5-H17 -172°; C2-C4-C6-C7 -67°; C4-C6-C7-C8 97°; C2-C4-O10-C11 -68° | 0.156 |

C=C(C)[C@](O)(C[C@@H]1CO1)OC

| conformer | shape | ΔE (eV) |
| --- | --- | --- |
| 1 | C1-C2-C4-O5 8°; C2-C4-O5-H17 -163°; C2-C4-C6-C7 175°; C4-C6-C7-C8 37°; C2-C4-O10-C11 -63°; hydrogen bond O5-H···O9 1.84 Å | 0.000 |
| 2 | C1-C2-C4-O5 10°; C2-C4-O5-H17 -116°; C2-C4-C6-C7 65°; C4-C6-C7-C8 138°; C2-C4-O10-C11 -65°; hydrogen bond O5-H···O9 2.00 Å | 0.047 |
| 3 | C1-C2-C4-O5 5°; C2-C4-O5-H17 -178°; C2-C4-C6-C7 58°; C4-C6-C7-C8 -106°; C2-C4-O10-C11 -58° | 0.093 |
| 4 | C1-C2-C4-O5 7°; C2-C4-O5-H17 -171°; C2-C4-C6-C7 179°; C4-C6-C7-C8 -94°; C2-C4-O10-C11 -60° | 0.096 |
| 5 | C1-C2-C4-O5 -151°; C2-C4-O5-H17 -171°; C2-C4-C6-C7 176°; C4-C6-C7-C8 -92°; C2-C4-O10-C11 -68° | 0.129 |